Reaction thermochemistry (computed, isolated molecules, 298.15 K, ±4 kJ/mol)

reaction: type | ΔH (kJ/mol)
COC(=O)c1ccc(S(C)(=O)=O)cc1C(C)=O + ClCl (chlorine) ⇌ CC(=O)c1cc(S(C)(=O)=O)ccc1C(=O)OCCl + Cl (hydrogen chloride): chlorination of a saturated carbon | -115
COC(=O)c1ccc(S(C)(=O)=O)cc1C(C)=O + O[N+](=O)[O-] (nitric acid) ⇌ COC(=O)c1cc([N+](=O)[O-])c(S(C)(=O)=O)cc1C(C)=O + O (water): nitration of the aromatic ring with nitric acid | -91
COC(=O)c1ccc(S(C)(=O)=O)cc1C(C)=O + CN (methylamine) ⇌ CN=C(C)c1cc(S(C)(=O)=O)ccc1C(=O)OC + O (water): imine formation with methylamine | -10
COC(=O)c1ccc(S(C)(=O)=O)cc1C(C)=O + C (methane) ⇌ CC=O (acetaldehyde) + COC(=O)c1ccc(S(C)(=O)=O)cc1C: exchange of groups with methane | 25
COC(=O)c1ccc(S)cc1Cl + ClCl (chlorine) ⇌ COC(=O)c1ccc(S)c(Cl)c1Cl + Cl (hydrogen chloride): chlorination of the aromatic ring | -110
COC(=O)c1ccc(S)cc1Cl + O[N+](=O)[O-] (nitric acid) ⇌ COC(=O)c1c(Cl)cc(S)cc1[N+](=O)[O-] + O (water): nitration of the aromatic ring with nitric acid | -104
COC(=O)c1ccc(S)cc1Cl + C (methane) ⇌ COC=O (methyl formate) + Cc1ccc(S)cc1Cl: exchange of groups with methane | 17
COC(=O)c1ccc(S)cc1Cl + O[N+](=O)[O-] (nitric acid) ⇌ COC(=O)c1cc([N+](=O)[O-])c(S)cc1Cl + O (water): nitration of the aromatic ring with nitric acid | -108